# Tautomers, calculated (isolated molecules, 298.15 K, ±0.02 eV)

| tautomer A | tautomer B | ΔH (A to B) (eV) | ΔG (A to B) (eV) |
| --- | --- | --- | --- |
| CC(=O)OCN(C)C(=O)CS(C)(=O)=O | CC(=O)OCN(C)C(O)=CS(C)(=O)=O | 0.583 | 0.582 |
| CC(=O)OCN(C)C(=O)CS(C)(=O)=O | C=C(O)OCN(C)C(=O)CS(C)(=O)=O | 1.229 | 1.217 |
| CC(=O)OCN(C)C(=O)CS(C)(=O)=O | C=C(O)OCN(C)C(O)=CS(C)(=O)=O | 1.704 | 1.728 |
| CC(=O)OCN(C)C(=O)C[N+](=O)[O-] | C=C(O)OCN(C)C(O)=C=[N+]([O-])O | 3.764 | 3.783 |
| CC(=O)OCN(C)C(=O)C[N+](=O)[O-] | CC(=O)OCN(C)C(=O)C=[N+]([O-])O | 0.291 | 0.306 |
| CC(=O)OCN(C)C(=O)C[N+](=O)[O-] | C=C(O)OCN(C)C(O)=C[N+](=O)[O-] | 1.460 | 1.524 |
| CC(=O)OCN(C)C(=O)C[N+](=O)[O-] | C=C(O)OCN(C)C(=O)C[N+](=O)[O-] | 1.171 | 1.250 |
| CC(=O)OCN(C)C(C)=O | C=C(O)OCN(C)C(=C)O | 2.102 | 2.165 |
| CC(=O)OCN(C)C(C)=O | C=C(O)OCN(C)C(C)=O | 1.057 | 1.132 |
| CC(=O)OCN(C)C(C)=O | C=C(O)N(C)COC(C)=O | 0.892 | 0.976 |